Enthalpies of homolysis (calculated, isolated molecules, 298.15 K, ±2 kJ/mol)

**N#CCCC(=O)O**

{"bond": "C-C", "radicals_formed": "[C]#N + [CH2]CC(=O)O", "enthalpy_of_homolysis_kj_per_mol": 502.9}
{"bond": "C-C", "radicals_formed": "[CH2]C#N + [CH2]C(=O)O", "enthalpy_of_homolysis_kj_per_mol": 330.7}
{"bond": "C-C", "radicals_formed": "[CH2]CC#N + O=[C]O", "enthalpy_of_homolysis_kj_per_mol": 390.6}
{"bond": "C-O", "radicals_formed": "N#CCC[C]=O + hydroxyl radical ([OH])", "enthalpy_of_homolysis_kj_per_mol": 460.6}
{"bond": "C-H", "radicals_formed": "N#C[CH]CC(=O)O + hydrogen atom ([H])", "enthalpy_of_homolysis_kj_per_mol": 391.5}
{"bond": "C-H", "radicals_formed": "N#CC[CH]C(=O)O + hydrogen atom ([H])", "enthalpy_of_homolysis_kj_per_mol": 402.7}
{"bond": "O-H", "radicals_formed": "N#CCCC([O])=O + hydrogen atom ([H])", "enthalpy_of_homolysis_kj_per_mol": 466.6}

**CCC(C(C)=O)C(=O)NCCc1ccccc1**

{"bond": "C-C", "radicals_formed": "methyl radical ([CH3]) + [CH2]C(C(C)=O)C(=O)NCCc1ccccc1", "enthalpy_of_homolysis_kj_per_mol": 371.0}
{"bond": "C-C", "radicals_formed": "ethyl radical ([CH2]C) + CC(=O)[CH]C(=O)NCCc1ccccc1", "enthalpy_of_homolysis_kj_per_mol": 331.4}
{"bond": "C-C", "radicals_formed": "CC[CH]C(=O)NCCc1ccccc1 + acetyl radical (C[C]=O)", "enthalpy_of_homolysis_kj_per_mol": 324.8}
{"bond": "C-C", "radicals_formed": "CCC([C]=O)C(=O)NCCc1ccccc1 + methyl radical ([CH3])", "enthalpy_of_homolysis_kj_per_mol": 358.5}
{"bond": "C-C", "radicals_formed": "CC[CH]C(C)=O + O=[C]NCCc1ccccc1", "enthalpy_of_homolysis_kj_per_mol": 334.5}
{"bond": "C-N", "radicals_formed": "CCC([C]=O)C(C)=O + [NH]CCc1ccccc1", "enthalpy_of_homolysis_kj_per_mol": 417.2}
{"bond": "C-N", "radicals_formed": "CCC(C(C)=O)C([NH])=O + [CH2]Cc1ccccc1", "enthalpy_of_homolysis_kj_per_mol": 418.1}
{"bond": "C-C", "radicals_formed": "[CH2]NC(=O)C(CC)C(C)=O + benzyl radical ([CH2]c1ccccc1)", "enthalpy_of_homolysis_kj_per_mol": 301.2}
{"bond": "C-C", "radicals_formed": "[CH2]CNC(=O)C(CC)C(C)=O + phenyl radical ([c]1ccccc1)", "enthalpy_of_homolysis_kj_per_mol": 437.8}
{"bond": "C-H", "radicals_formed": "[CH2]CC(C(C)=O)C(=O)NCCc1ccccc1 + hydrogen atom ([H])", "enthalpy_of_homolysis_kj_per_mol": 422.9}
{"bond": "C-H", "radicals_formed": "C[CH]C(C(C)=O)C(=O)NCCc1ccccc1 + hydrogen atom ([H])", "enthalpy_of_homolysis_kj_per_mol": 416.1}
{"bond": "C-H", "radicals_formed": "CC[C](C(C)=O)C(=O)NCCc1ccccc1 + hydrogen atom ([H])", "enthalpy_of_homolysis_kj_per_mol": 381.7}
{"bond": "C-H", "radicals_formed": "[CH2]C(=O)C(CC)C(=O)NCCc1ccccc1 + hydrogen atom ([H])", "enthalpy_of_homolysis_kj_per_mol": 401.6}
{"bond": "N-H", "radicals_formed": "CCC(C(C)=O)C(=O)[N]CCc1ccccc1 + hydrogen atom ([H])", "enthalpy_of_homolysis_kj_per_mol": 455.2}
{"bond": "C-H", "radicals_formed": "CCC(C(C)=O)C(=O)N[CH]Cc1ccccc1 + hydrogen atom ([H])", "enthalpy_of_homolysis_kj_per_mol": 392.2}
{"bond": "C-H", "radicals_formed": "CCC(C(C)=O)C(=O)NC[CH]c1ccccc1 + hydrogen atom ([H])", "enthalpy_of_homolysis_kj_per_mol": 375.4}
{"bond": "C-H", "radicals_formed": "CCC(C(C)=O)C(=O)NCCc1[c]cccc1 + hydrogen atom ([H])", "enthalpy_of_homolysis_kj_per_mol": 467.3}
{"bond": "C-H", "radicals_formed": "CCC(C(C)=O)C(=O)NCCc1c[c]ccc1 + hydrogen atom ([H])", "enthalpy_of_homolysis_kj_per_mol": 470.1}
{"bond": "C-H", "radicals_formed": "CCC(C(C)=O)C(=O)NCCc1cc[c]cc1 + hydrogen atom ([H])", "enthalpy_of_homolysis_kj_per_mol": 472.8}

**CSCOCCl**

{"bond": "C-S", "radicals_formed": "methyl radical ([CH3]) + [S]COCCl", "enthalpy_of_homolysis_kj_per_mol": 310.9}
{"bond": "C-S", "radicals_formed": "C[S] + [CH2]OCCl", "enthalpy_of_homolysis_kj_per_mol": 305.2}
{"bond": "C-O", "radicals_formed": "[CH2]SC + [O]CCl", "enthalpy_of_homolysis_kj_per_mol": 332.6}
{"bond": "C-O", "radicals_formed": "CSC[O] + [CH2]Cl", "enthalpy_of_homolysis_kj_per_mol": 357.3}
{"bond": "C-Cl", "radicals_formed": "[CH2]OCSC + chlorine atom ([Cl])", "enthalpy_of_homolysis_kj_per_mol": 351.2}
{"bond": "C-H", "radicals_formed": "[CH2]SCOCCl + hydrogen atom ([H])", "enthalpy_of_homolysis_kj_per_mol": 397.4}
{"bond": "C-H", "radicals_formed": "CS[CH]OCCl + hydrogen atom ([H])", "enthalpy_of_homolysis_kj_per_mol": 398.0}
{"bond": "C-H", "radicals_formed": "CSCO[CH]Cl + hydrogen atom ([H])", "enthalpy_of_homolysis_kj_per_mol": 411.7}

**C=Cc1cc(C(C)=O)on1**

{"bond": "C-C", "radicals_formed": "vinyl radical ([CH]=C) + CC(=O)c1c[c]no1", "enthalpy_of_homolysis_kj_per_mol": 512.1}
{"bond": "C-C", "radicals_formed": "C=Cc1c[c]on1 + acetyl radical (C[C]=O)", "enthalpy_of_homolysis_kj_per_mol": 432.1}
{"bond": "C-C", "radicals_formed": "C=Cc1cc([C]=O)on1 + methyl radical ([CH3])", "enthalpy_of_homolysis_kj_per_mol": 371.5}
{"bond": "C-H", "radicals_formed": "[CH]=Cc1cc(C(C)=O)on1 + hydrogen atom ([H])", "enthalpy_of_homolysis_kj_per_mol": 467.8}
{"bond": "C-H", "radicals_formed": "C=[C]c1cc(C(C)=O)on1 + hydrogen atom ([H])", "enthalpy_of_homolysis_kj_per_mol": 454.0}
{"bond": "C-H", "radicals_formed": "C=Cc1[c]c(C(C)=O)on1 + hydrogen atom ([H])", "enthalpy_of_homolysis_kj_per_mol": 510.6}
{"bond": "C-H", "radicals_formed": "[CH2]C(=O)c1cc(C=C)no1 + hydrogen atom ([H])", "enthalpy_of_homolysis_kj_per_mol": 400.8}

**CS(=O)(=O)c1cnc(F)cn1**

{"bond": "C-S", "radicals_formed": "methyl radical ([CH3]) + O=[S](=O)c1cnc(F)cn1", "enthalpy_of_homolysis_kj_per_mol": 307.8}
{"bond": "C-S", "radicals_formed": "C[S](=O)=O + Fc1cn[c]cn1", "enthalpy_of_homolysis_kj_per_mol": 318.9}
{"bond": "C-F", "radicals_formed": "CS(=O)(=O)c1cn[c]cn1 + fluorine atom ([F])", "enthalpy_of_homolysis_kj_per_mol": 523.1}
{"bond": "C-H", "radicals_formed": "[CH2]S(=O)(=O)c1cnc(F)cn1 + hydrogen atom ([H])", "enthalpy_of_homolysis_kj_per_mol": 438.7}
{"bond": "C-H", "radicals_formed": "CS(=O)(=O)c1[c]nc(F)cn1 + hydrogen atom ([H])", "enthalpy_of_homolysis_kj_per_mol": 467.1}
{"bond": "C-H", "radicals_formed": "CS(=O)(=O)c1cnc(F)[c]n1 + hydrogen atom ([H])", "enthalpy_of_homolysis_kj_per_mol": 458.6}

**CS(=O)C1C2C=CC21**

{"bond": "C-S", "radicals_formed": "methyl radical ([CH3]) + O=[S]C1C2C=CC21", "enthalpy_of_homolysis_kj_per_mol": 225.3}
{"bond": "C-S", "radicals_formed": "C[S]=O + [CH]1C2C=CC12", "enthalpy_of_homolysis_kj_per_mol": 249.5}
{"bond": "C-H", "radicals_formed": "[CH2]S(=O)C1C2C=CC21 + hydrogen atom ([H])", "enthalpy_of_homolysis_kj_per_mol": 427.0}
{"bond": "C-H", "radicals_formed": "CS(=O)[C]1C2C=CC12 + hydrogen atom ([H])", "enthalpy_of_homolysis_kj_per_mol": 432.3}
{"bond": "C-H", "radicals_formed": "CS(=O)C1[C]2C=CC21 + hydrogen atom ([H])", "enthalpy_of_homolysis_kj_per_mol": 472.6}
{"bond": "C-H", "radicals_formed": "CS(=O)C1C2[C]=CC21 + hydrogen atom ([H])", "enthalpy_of_homolysis_kj_per_mol": 462.6}

**CC(C)C=C[N+](=O)[O-]**

{"bond": "C-C", "radicals_formed": "methyl radical ([CH3]) + C[CH]C=C[N+](=O)[O-]", "enthalpy_of_homolysis_kj_per_mol": 302.3}
{"bond": "C-C", "radicals_formed": "isopropyl radical (C[CH]C) + [CH]=C[N+](=O)[O-]", "enthalpy_of_homolysis_kj_per_mol": 432.8}
{"bond": "C-H", "radicals_formed": "[CH2]C(C)C=C[N+](=O)[O-] + hydrogen atom ([H])", "enthalpy_of_homolysis_kj_per_mol": 428.1}
{"bond": "C-H", "radicals_formed": "C[C](C)C=C[N+](=O)[O-] + hydrogen atom ([H])", "enthalpy_of_homolysis_kj_per_mol": 336.6}
{"bond": "C-H", "radicals_formed": "CC(C)[C]=C[N+](=O)[O-] + hydrogen atom ([H])", "enthalpy_of_homolysis_kj_per_mol": 459.0}
{"bond": "C-H", "radicals_formed": "CC(C)C=[C][N+](=O)[O-] + hydrogen atom ([H])", "enthalpy_of_homolysis_kj_per_mol": 488.4}
{"bond": "C-N", "radicals_formed": "[CH]=CC(C)C + O=[N+][O-]", "enthalpy_of_homolysis_kj_per_mol": 303.6}

**CC(=O)C(C)(C)CC(N)=O**

{"bond": "C-C", "radicals_formed": "methyl radical ([CH3]) + CC(C)([C]=O)CC(N)=O", "enthalpy_of_homolysis_kj_per_mol": 354.6}
{"bond": "C-C", "radicals_formed": "acetyl radical (C[C]=O) + C[C](C)CC(N)=O", "enthalpy_of_homolysis_kj_per_mol": 341.8}
{"bond": "C-C", "radicals_formed": "C[C](CC(N)=O)C(C)=O + methyl radical ([CH3])", "enthalpy_of_homolysis_kj_per_mol": 319.8}
{"bond": "C-C", "radicals_formed": "C[C](C)C(C)=O + [CH2]C(N)=O", "enthalpy_of_homolysis_kj_per_mol": 318.6}
{"bond": "C-C", "radicals_formed": "[CH2]C(C)(C)C(C)=O + N[C]=O", "enthalpy_of_homolysis_kj_per_mol": 373.2}
{"bond": "C-N", "radicals_formed": "CC(=O)C(C)(C)C[C]=O + amino radical ([NH2])", "enthalpy_of_homolysis_kj_per_mol": 418.7}
{"bond": "C-H", "radicals_formed": "[CH2]C(=O)C(C)(C)CC(N)=O + hydrogen atom ([H])", "enthalpy_of_homolysis_kj_per_mol": 402.5}
{"bond": "C-H", "radicals_formed": "[CH2]C(C)(CC(N)=O)C(C)=O + hydrogen atom ([H])", "enthalpy_of_homolysis_kj_per_mol": 424.5}
{"bond": "C-H", "radicals_formed": "CC(=O)C(C)(C)[CH]C(N)=O + hydrogen atom ([H])", "enthalpy_of_homolysis_kj_per_mol": 403.6}
{"bond": "N-H", "radicals_formed": "CC(=O)C(C)(C)CC([NH])=O + hydrogen atom ([H])", "enthalpy_of_homolysis_kj_per_mol": 472.0}